**Geometry and vibrations of O=C(CC(F)F)O/N=C/S, C4H5F2NO2S (computed, isolated molecules, Å, at the energy minimum)**

15
C4H5F2NO2S
O 0.8346 0.6152 -1.2786
C 0.3831 0.3901 -0.1970
C 1.1330 0.5343 1.1036
C 2.5740 0.1346 0.9249
F 3.2623 0.4198 2.0599
F 2.6524 -1.2078 0.7352
O -0.8885 -0.0168 0.0650
N -1.6904 -0.0589 -1.1130
C -2.7663 -0.6812 -0.8278
S -4.0158 -0.9062 -2.0125
H 1.0957 1.5836 1.3965
H 0.6833 -0.0631 1.8924
H 3.0608 0.6249 0.0861
H -2.9616 -1.0999 0.1544
H -3.3567 -0.2686 -2.9891

Harmonic vibrations (cm^-1): 18, 47, 64, 84, 114, 180, 260, 297, 348, 357, 372, 448, 523, 566, 607, 734, 841, 895, 908, 942, 976, 1021, 1071, 1111, 1149, 1195, 1254, 1314, 1344, 1406, 1446, 1465, 1626, 1840, 2697, 3080, 3132, 3149, 3150
Zero-point energy: 60.1 kcal/mol
Entropy at 298.15 K (vibrations below 60 cm^-1 counted as 60): 439.1 J/(mol K)
Rotational constants (GHz): 4.186, 0.350, 0.348